# Effects of one substituent (calculated, gas phase, 298.15 K, from a machine-learned potential, ±2 kJ/mol)

## Bond dissociation enthalpy

substituent: molecule | product | bond dissociation enthalpy (kJ/mol)
trifluoromethyl: O=C(O)CSC(=O)CC(F)(F)F | O=C(O)C[S] + O=[C]CC(F)(F)F | 317
H: CC(=O)SCC(=O)O | C[C]=O + O=C(O)C[S] | 318
acetoxy: CC(=O)OCC(=O)SCC(=O)O | CC(=O)OC[C]=O + O=C(O)C[S] | 319
4-fluorophenyl: O=C(O)CSC(=O)Cc1ccc(F)cc1 | O=C(O)C[S] + O=[C]Cc1ccc(F)cc1 | 321
cyanomethyl: N#CCCC(=O)SCC(=O)O | N#CCC[C]=O + O=C(O)C[S] | 321
4-pyridyl: O=C(O)CSC(=O)Cc1ccncc1 | O=C(O)C[S] + O=[C]Cc1ccncc1 | 321
tert-butyl: CC(C)(C)CC(=O)SCC(=O)O | CC(C)(C)C[C]=O + O=C(O)C[S] | 322
methoxy: COCC(=O)SCC(=O)O | COC[C]=O + O=C(O)C[S] | 322

methoxycarbonyl: COC(=O)CCCCCC(C)C | COC(=O)CCCC[CH]C(C)C + [H] | 411
hydroxymethyl: CC(C)CCCCCCO | CC(C)[CH]CCCCCO + [H] | 412
methylthio: CSCCCCCC(C)C | CSCCCC[CH]C(C)C + [H] | 413
methoxy: COCCCCCC(C)C | COCCCC[CH]C(C)C + [H] | 413
methyl: CCCCCCC(C)C | CCCCC[CH]C(C)C + [H] | 413
nitro: CC(C)CCCCC[N+](=O)[O-] | CC(C)[CH]CCCC[N+](=O)[O-] + [H] | 413
mercapto: CC(C)CCCCCS | CC(C)[CH]CCCCS + [H] | 413
isopropyl: CC(C)CCCCCC(C)C | CC(C)[CH]CCCCC(C)C + [H] | 413
hydroxy: CC(C)CCCCCO | CC(C)[CH]CCCCO + [H] | 414
dimethylamino: CC(C)CCCCCN(C)C | CC(C)[CH]CCCCN(C)C + [H] | 414
carbamoyl: CC(C)CCCCCC(N)=O | CC(C)[CH]CCCCC(N)=O + [H] | 414
bromo: CC(C)CCCCCBr | CC(C)[CH]CCCCBr + [H] | 415
vinyl: C=CCCCCCC(C)C | C=CCCCC[CH]C(C)C + [H] | 415
ethynyl: C#CCCCCCC(C)C | C#CCCCC[CH]C(C)C + [H] | 415
carboxy: CC(C)CCCCCC(=O)O | CC(C)[CH]CCCCC(=O)O + [H] | 415
phenyl: CC(C)CCCCCc1ccccc1 | CC(C)[CH]CCCCc1ccccc1 + [H] | 415
chloro: CC(C)CCCCCCl | CC(C)[CH]CCCCCl + [H] | 415
tert-butyl: CC(C)CCCCCC(C)(C)C | CC(C)[CH]CCCCC(C)(C)C + [H] | 415
methylsulfonyl: CC(C)CCCCCS(C)(=O)=O | CC(C)[CH]CCCCS(C)(=O)=O + [H] | 416
aminomethyl: CC(C)CCCCCCN | CC(C)[CH]CCCCCN + [H] | 416

## Imine formation with methylamine with CN

substituent: molecule | product | reaction enthalpy (kJ/mol)
nitro: O=CCCC(=O)[N+](=O)[O-] | CN=CCCC(=O)[N+](=O)[O-] + O | -31
acetamido: CC(=O)NC(=O)CCC=O | CN=CCCC(=O)NC(C)=O + O | -28
trifluoromethoxy: O=CCCC(=O)OC(F)(F)F | CN=CCCC(=O)OC(F)(F)F + O | -25
chloro: O=CCCC(=O)Cl | CN=CCCC(=O)Cl + O | -24
fluoro: O=CCCC(=O)F | CN=CCCC(=O)F + O | -24
methylsulfonyl: CS(=O)(=O)C(=O)CCC=O | CN=CCCC(=O)S(C)(=O)=O + O | -23
methylsulfinyl: CS(=O)C(=O)CCC=O | CN=CCCC(=O)S(C)=O + O | -23
mercapto: O=CCCC(=O)S | CN=CCCC(=O)S + O | -23
amino: NC(=O)CCC=O | CN=CCCC(N)=O + O | -23
bromo: O=CCCC(=O)Br | CN=CCCC(=O)Br + O | -22
phenoxy: O=CCCC(=O)Oc1ccccc1 | CN=CCCC(=O)Oc1ccccc1 + O | -22
methylthio: CSC(=O)CCC=O | CN=CCCC(=O)SC + O | -22
hydroxy: O=CCCC(=O)O | CN=CCCC(=O)O + O | -20
acetoxy: CC(=O)OC(=O)CCC=O | CN=CCCC(=O)OC(C)=O + O | -20
methoxy: COC(=O)CCC=O | CN=CCCC(=O)OC + O | -18
dimethylamino: CN(C)C(=O)CCC=O | CN=CCCC(=O)N(C)C + O | -14
H: O=CCCC=O | CN=CCCC=O + O | -14